**Calculated conformers (isolated molecules, atoms numbered as in the SMILES, hydrogens last, from a machine-learned potential, ±0.004 eV)**

**Nc1cccc(/C=C/CCl)c1**

{"conformer": "1", "shape": "H12-N1-C2-C3 -27°; C5-C6-C7-C8 -165°; C7-C8-C9-Cl10 116°", "relative_energy_ev": 0.000}
{"conformer": "2", "shape": "H12-N1-C2-C3 156°; C5-C6-C7-C8 -10°; C7-C8-C9-Cl10 117°", "relative_energy_ev": 0.005}
{"conformer": "3", "shape": "H12-N1-C2-C3 -156°; C5-C6-C7-C8 12°; C7-C8-C9-Cl10 117°", "relative_energy_ev": 0.006}
{"conformer": "4", "shape": "H12-N1-C2-C3 -156°; C5-C6-C7-C8 12°; C7-C8-C9-Cl10 -1°", "relative_energy_ev": 0.042}
{"conformer": "5", "shape": "H12-N1-C2-C3 28°; C5-C6-C7-C8 162°; C7-C8-C9-Cl10 0°", "relative_energy_ev": 0.046}

**Nc1cccc(/C=C\CCl)c1**

{"conformer": "1", "shape": "H12-N1-C2-C3 158°; C5-C6-C7-C8 142°; C7-C8-C9-Cl10 104°", "relative_energy_ev": 0.000}
{"conformer": "2", "shape": "H12-N1-C2-C3 -27°; C5-C6-C7-C8 140°; C7-C8-C9-Cl10 105°", "relative_energy_ev": 0.004}
{"conformer": "3", "shape": "H12-N1-C2-C3 -28°; C5-C6-C7-C8 40°; C7-C8-C9-Cl10 -105°", "relative_energy_ev": 0.020}

**CC(C)c1ccnc(C(F)(F)F)n1**

{"conformer": "1", "shape": "C1-C2-C4-C5 119°; N7-C8-C9-F10 -30°", "relative_energy_ev": 0.000}
{"conformer": "2", "shape": "C1-C2-C4-C5 62°; N7-C8-C9-F10 -151°", "relative_energy_ev": 0.039}

**CCO[C@@H](Cc1cc(CO)ccc1Cl)[C@@]1(NO)CCCSC1**

{"conformer": "1", "shape": "C1-C2-O3-C4 -178°; C2-O3-C4-C5 91°; O3-C4-C5-C6 -161°; C4-C5-C6-C7 61°; C7-C8-C9-O10 -131°; C4 on C15 equatorial; N16 on C15 axial", "relative_energy_ev": 0.000}
{"conformer": "2", "shape": "C1-C2-O3-C4 -173°; C2-O3-C4-C5 108°; O3-C4-C5-C6 -62°; C4-C5-C6-C7 97°; C7-C8-C9-O10 -133°", "relative_energy_ev": 0.042}
{"conformer": "3", "shape": "C1-C2-O3-C4 -174°; C2-O3-C4-C5 113°; O3-C4-C5-C6 -60°; C4-C5-C6-C7 94°; C7-C8-C9-O10 39°; C4 on C15 equatorial; N16 on C15 axial; hydrogen bond O17-H···O3 1.89 Å", "relative_energy_ev": 0.059}
{"conformer": "4", "shape": "C1-C2-O3-C4 -176°; C2-O3-C4-C5 90°; O3-C4-C5-C6 -168°; C4-C5-C6-C7 -110°; C7-C8-C9-O10 123°; C4 on C15 equatorial; N16 on C15 axial", "relative_energy_ev": 0.068}
{"conformer": "5", "shape": "C1-C2-O3-C4 -84°; C2-O3-C4-C5 134°; O3-C4-C5-C6 -71°; C4-C5-C6-C7 95°; C7-C8-C9-O10 -137°", "relative_energy_ev": 0.144}

**CCO[C@@H](Cc1cc(CO)ccc1Cl)[C@]1(NO)CCCSC1**

{"conformer": "1", "shape": "C1-C2-O3-C4 -180°; C2-O3-C4-C5 82°; O3-C4-C5-C6 70°; C4-C5-C6-C7 -62°; C7-C8-C9-O10 130°; C4 on C15 equatorial; N16 on C15 axial", "relative_energy_ev": 0.000}
{"conformer": "2", "shape": "C1-C2-O3-C4 84°; C2-O3-C4-C5 87°; O3-C4-C5-C6 62°; C4-C5-C6-C7 -62°; C7-C8-C9-O10 -135°; C4 on C15 equatorial; N16 on C15 axial", "relative_energy_ev": 0.040}
{"conformer": "3", "shape": "C1-C2-O3-C4 -167°; C2-O3-C4-C5 155°; O3-C4-C5-C6 -63°; C4-C5-C6-C7 96°; C7-C8-C9-O10 -143°; C4 on C15 equatorial; N16 on C15 axial; hydrogen bond O17-H···O3 2.28 Å", "relative_energy_ev": 0.081}
{"conformer": "4", "shape": "C1-C2-O3-C4 179°; C2-O3-C4-C5 88°; O3-C4-C5-C6 -157°; C4-C5-C6-C7 -108°; C7-C8-C9-O10 -125°", "relative_energy_ev": 0.179}
{"conformer": "5", "shape": "C1-C2-O3-C4 -173°; C2-O3-C4-C5 112°; O3-C4-C5-C6 -63°; C4-C5-C6-C7 93°; C7-C8-C9-O10 137°; C4 on C15 equatorial; N16 on C15 axial", "relative_energy_ev": 0.209}

**CC(C)[C@@H]1C[C@@H]2CCN(C(=O)Oc3ccon3)[C@@H]2N(C=O)C1**

{"conformer": "1", "shape": "C1-C2-C4-C5 174°; C8-N9-C10-O11 167°; N9-C10-O12-C13 -178°; C10-O12-C13-C14 28°; C18-N19-C20-O21 176°", "relative_energy_ev": 0.000}
{"conformer": "2", "shape": "C1-C2-C4-C5 -46°; C8-N9-C10-O11 -3°; N9-C10-O12-C13 179°; C10-O12-C13-C14 24°; C18-N19-C20-O21 -176°", "relative_energy_ev": 0.036}
{"conformer": "3", "shape": "C1-C2-C4-C5 -63°; C8-N9-C10-O11 -5°; N9-C10-O12-C13 178°; C10-O12-C13-C14 -35°; C18-N19-C20-O21 -177°", "relative_energy_ev": 0.065}
{"conformer": "4", "shape": "C1-C2-C4-C5 -76°; C8-N9-C10-O11 172°; N9-C10-O12-C13 -178°; C10-O12-C13-C14 27°; C18-N19-C20-O21 177°", "relative_energy_ev": 0.075}
{"conformer": "5", "shape": "C1-C2-C4-C5 -64°; C8-N9-C10-O11 173°; N9-C10-O12-C13 -176°; C10-O12-C13-C14 -12°; C18-N19-C20-O21 175°", "relative_energy_ev": 0.076}